**Calculated conformers (isolated molecules, atoms numbered as in the SMILES, hydrogens last, from a machine-learned potential, ±0.1 kcal/mol)**

O=C(CS)[C@@H](O)B(O)O:

conformer: shape | relative energy (kcal/mol)
1: O1-C2-C3-S4 133°; C2-C3-S4-H12 81°; O1-C2-C5-O6 -2°; C2-C5-O6-H14 -3°; C2-C5-B7-O8 -120°; hydrogen bond O6-H···O1 1.97 Å; hydrogen bond O8-H···O6 2.10 Å | 0.00
2: O1-C2-C3-S4 121°; C2-C3-S4-H12 81°; O1-C2-C5-O6 151°; C2-C5-O6-H14 -78°; C2-C5-B7-O8 -136°; hydrogen bond O8-H···O6 2.14 Å | 5.63
3: O1-C2-C3-S4 -96°; C2-C3-S4-H12 61°; O1-C2-C5-O6 -132°; C2-C5-O6-H14 96°; C2-C5-B7-O8 -95°; hydrogen bond O6-H···O8 2.23 Å | 10.23
4: O1-C2-C3-S4 4°; C2-C3-S4-H12 180°; O1-C2-C5-O6 160°; C2-C5-O6-H14 120°; C2-C5-B7-O8 64°; hydrogen bond O6-H···O9 2.11 Å | 11.34

16
O=C(CS)[C@@H](O)B(O)O conformer 1, 0.00 kcal/mol
O -1.670 -1.579 0.513
C -1.037 -0.546 0.435
C -1.733 0.775 0.207
S -1.207 2.126 1.296
C 0.469 -0.598 0.546
O 0.884 -1.934 0.773
B 1.233 -0.048 -0.741
O 2.062 -0.880 -1.403
O 1.054 1.240 -1.145
H -1.582 1.082 -0.827
H -2.795 0.619 0.374
H -0.109 2.445 0.603
H 0.731 0.032 1.406
H 0.065 -2.447 0.840
H 2.053 -1.738 -0.960
H 1.581 1.450 -1.919

16
O=C(CS)[C@@H](O)B(O)O conformer 2, 5.63 kcal/mol
O -2.374 -0.440 -0.257
C -1.239 -0.511 0.153
C -0.562 -1.847 0.378
S 0.950 -2.020 -0.612
C -0.430 0.743 0.423
O 0.540 0.563 1.468
B 0.371 1.235 -0.870
O 1.661 1.630 -0.737
O -0.278 1.308 -2.053
H -1.247 -2.627 0.058
H -0.316 -1.992 1.428
H 1.739 -1.318 0.207
H -1.149 1.523 0.686
H 0.096 0.609 2.316
H 1.950 1.519 0.174
H 0.288 1.625 -2.760

16
O=C(CS)[C@@H](O)B(O)O conformer 3, 10.23 kcal/mol
O 1.206 -1.010 -0.676
C 0.847 -0.207 0.161
C 1.797 0.305 1.214
S 1.568 -0.671 2.728
C -0.585 0.316 0.206
O -0.562 1.740 0.330
B -1.358 -0.190 -1.083
O -1.380 0.690 -2.126
O -1.953 -1.408 -1.053
H 2.822 0.230 0.863
H 1.556 1.330 1.485
H 1.914 -1.845 2.185
H -1.045 -0.079 1.114
H -0.646 2.101 -0.556
H -1.829 0.400 -2.919
H -2.351 -1.702 -1.873

16
O=C(CS)[C@@H](O)B(O)O conformer 4, 11.34 kcal/mol
O -0.294 1.198 -1.751
C 0.045 0.245 -1.091
C 1.460 -0.283 -1.090
S 2.492 0.807 -2.100
C -0.942 -0.482 -0.188
O -0.481 -1.789 0.129
B -1.235 0.394 1.106
O -1.845 1.593 0.969
O -0.829 -0.172 2.282
H 1.817 -0.334 -0.061
H 1.448 -1.300 -1.477
H 3.612 0.104 -1.900
H -1.868 -0.552 -0.765
H -0.391 -1.848 1.083
H -1.973 2.099 1.772
H -1.014 0.321 3.082

O=C(C[N+](=O)[O-])[C@@H](O)C1CCC1:

1: O1-C2-C3-N4 150°; C2-C3-N4-O5 118°; O1-C2-C7-O8 -9°; C2-C7-O8-H16 6°; C2-C7-C9-C10 -169°; hydrogen bond O8-H···O1 2.02 Å | 0.00
2: O1-C2-C3-N4 11°; C2-C3-N4-O5 83°; O1-C2-C7-O8 2°; C2-C7-O8-H16 -5°; C2-C7-C9-C10 -167°; hydrogen bond O8-H···O1 2.02 Å | 0.36
3: O1-C2-C3-N4 -94°; C2-C3-N4-O5 148°; O1-C2-C7-O8 166°; C2-C7-O8-H16 -62°; C2-C7-C9-C10 -71°; hydrogen bond O8-H···O6 2.09 Å | 0.69

O=C(C[N+](=O)[O-])[C@@H](O)Cl:

1: O1-C2-C3-N4 104°; C2-C3-N4-O5 9°; O1-C2-C7-O8 -14°; C2-C7-O8-H13 24°; hydrogen bond O8-H···O1 2.11 Å | 0.00
2: O1-C2-C3-N4 160°; C2-C3-N4-O5 136°; O1-C2-C7-O8 -8°; C2-C7-O8-H13 23°; hydrogen bond O8-H···O1 2.08 Å | 0.01
3: O1-C2-C3-N4 145°; C2-C3-N4-O5 145°; O1-C2-C7-O8 -11°; C2-C7-O8-H13 23°; hydrogen bond O8-H···O1 2.08 Å | 0.04
4: O1-C2-C3-N4 144°; C2-C3-N4-O5 76°; O1-C2-C7-O8 133°; C2-C7-O8-H13 63°; hydrogen bond O8-H···O5 1.88 Å | 1.95
5: O1-C2-C3-N4 -86°; C2-C3-N4-O5 119°; O1-C2-C7-O8 116°; C2-C7-O8-H13 30°; hydrogen bond O8-H···O6 1.90 Å | 2.67

13
O=C(C[N+](=O)[O-])[C@@H](O)Cl conformer 1, 0.00 kcal/mol
O -0.120 1.167 -1.470
C 0.053 0.527 -0.463
C -1.036 0.377 0.578
N -1.639 -0.989 0.483
O -1.085 -1.795 -0.252
O -2.630 -1.195 1.152
C 1.420 -0.088 -0.198
O 2.196 -0.087 -1.307
Cl 2.087 0.981 1.133
H -1.835 1.088 0.400
H -0.656 0.475 1.592
H 1.374 -1.080 0.236
H 1.870 0.619 -1.883

13
O=C(C[N+](=O)[O-])[C@@H](O)Cl conformer 2, 0.01 kcal/mol
O 0.917 1.717 0.576
C 0.386 0.696 0.217
C -1.121 0.575 0.320
N -1.709 -0.486 -0.542
O -2.563 -1.202 -0.057
O -1.304 -0.531 -1.697
C 1.258 -0.486 -0.194
O 2.565 -0.133 -0.264
Cl 0.913 -1.707 1.120
H -1.562 1.515 -0.003
H -1.406 0.357 1.345
H 0.942 -0.965 -1.112
H 2.684 0.651 0.291

13
O=C(C[N+](=O)[O-])[C@@H](O)Cl conformer 3, 0.04 kcal/mol
O -0.976 1.597 -0.725
C -0.391 0.652 -0.255
C -1.077 -0.695 -0.162
N -0.137 -1.832 -0.373
O -0.326 -2.848 0.267
O 0.738 -1.662 -1.211
C 0.985 0.870 0.367
O 1.460 2.109 0.090
Cl 0.670 0.609 2.148
H -1.535 -0.827 0.813
H -1.825 -0.761 -0.947
H 1.715 0.117 0.098
H 0.697 2.671 -0.111

13
O=C(C[N+](=O)[O-])[C@@H](O)Cl conformer 4, 1.95 kcal/mol
O -1.062 0.906 1.814
C -0.408 0.484 0.897
C -0.701 -0.932 0.392
N -0.561 -1.123 -1.081
O 0.579 -1.207 -1.534
O -1.578 -1.198 -1.736
C 0.751 1.290 0.322
O 1.902 0.572 0.140
Cl 0.107 2.012 -1.205
H -1.722 -1.178 0.654
H 0.006 -1.615 0.857
H 0.952 2.118 0.991
H 1.735 -0.129 -0.509

O=C(C[SiH3])[C@@H](O)[C@H]1CO1:

1: O1-C2-C3-Si4 87°; O1-C2-C5-O6 -10°; C2-C5-O6-H16 9°; C2-C5-C7-C8 -14°; hydrogen bond O6-H···O1 1.97 Å | 0.00
2: O1-C2-C3-Si4 93°; O1-C2-C5-O6 -176°; C2-C5-O6-H16 90°; C2-C5-C7-C8 -163°; hydrogen bond O6-H···O9 2.10 Å | 0.04
3: O1-C2-C3-Si4 92°; O1-C2-C5-O6 0°; C2-C5-O6-H16 3°; C2-C5-C7-C8 -128°; hydrogen bond O6-H···O1 1.95 Å | 0.12
4: O1-C2-C3-Si4 -94°; O1-C2-C5-O6 -178°; C2-C5-O6-H16 92°; C2-C5-C7-C8 -163°; hydrogen bond O6-H···O9 2.07 Å | 0.58
5: O1-C2-C3-Si4 -54°; O1-C2-C5-O6 -12°; C2-C5-O6-H16 13°; C2-C5-C7-C8 -38°; hydrogen bond O6-H···O1 2.00 Å | 0.69

19
O=C(C[SiH3])[C@@H](O)[C@H]1CO1 conformer 1, 0.00 kcal/mol
O -1.096 -1.658 0.594
C -0.562 -0.656 0.159
C -0.284 -0.446 -1.288
Si -1.766 0.334 -2.159
C -0.205 0.457 1.140
O -0.775 0.188 2.392
C 1.292 0.623 1.334
C 2.278 -0.363 0.905
O 2.096 0.866 0.184
H 0.576 0.212 -1.419
H -0.097 -1.411 -1.760
H -2.143 1.581 -1.466
H -1.382 0.638 -3.548
H -2.901 -0.602 -2.140
H -0.604 1.399 0.749
H -1.121 -0.714 2.324
H 1.525 1.247 2.189
H 1.951 -1.252 0.378
H 3.218 -0.443 1.432

19
O=C(C[SiH3])[C@@H](O)[C@H]1CO1 conformer 2, 0.04 kcal/mol
O -0.014 -0.764 2.194
C 0.259 0.056 1.344
C 1.645 0.556 1.103
Si 2.522 -0.447 -0.232
C -0.878 0.609 0.470
O -0.445 1.478 -0.545
C -1.679 -0.541 -0.101
C -2.564 -0.336 -1.239
O -1.260 -0.922 -1.418
H 1.627 1.593 0.772
H 2.214 0.454 2.026
H 1.722 -0.451 -1.471
H 3.834 0.171 -0.498
H 2.705 -1.834 0.230
H -1.515 1.181 1.150
H -0.266 0.920 -1.313
H -1.855 -1.364 0.579
H -2.667 0.660 -1.650
H -3.386 -1.019 -1.402

19
O=C(C[SiH3])[C@@H](O)[C@H]1CO1 conformer 3, 0.12 kcal/mol
O 0.555 -1.812 1.116
C 0.479 -0.791 0.466
C 1.650 0.107 0.240
Si 2.575 -0.334 -1.345
C -0.860 -0.440 -0.187
O -1.794 -1.432 0.110
C -1.316 0.930 0.267
C -2.648 1.137 0.824
O -1.490 1.093 1.671
H 1.342 1.150 0.175
H 2.339 -0.009 1.076
H 1.669 -0.173 -2.499
H 3.720 0.581 -1.492
H 3.042 -1.728 -1.277
H -0.698 -0.387 -1.272
H -1.331 -2.052 0.694
H -0.827 1.767 -0.223
H -3.301 0.281 0.915
H -3.108 2.112 0.740

19
O=C(C[SiH3])[C@@H](O)[C@H]1CO1 conformer 4, 0.58 kcal/mol
O -0.987 -0.084 -1.925
C -0.541 0.307 -0.867
C -0.762 1.688 -0.348
Si 0.666 2.822 -0.836
C 0.357 -0.643 -0.060
O 0.779 -0.122 1.173
C -0.361 -1.963 0.124
C 0.079 -2.914 1.136
O -1.055 -2.057 1.375
H -1.678 2.084 -0.784
H -0.819 1.695 0.739
H 0.637 3.037 -2.293
H 0.509 4.111 -0.139
H 1.951 2.206 -0.460
H 1.244 -0.807 -0.677
H 0.120 -0.409 1.819
H -0.918 -2.310 -0.736
H 0.950 -2.680 1.734
H -0.170 -3.960 1.023

O=C(C[SiH3])[C@@H](O)CCl:

1: O1-C2-C3-Si4 87°; O1-C2-C5-O6 -19°; C2-C5-O6-H15 15°; C2-C5-C7-Cl8 74°; hydrogen bond O6-H···O1 1.98 Å | 0.00
2: O1-C2-C3-Si4 92°; O1-C2-C5-O6 -6°; C2-C5-O6-H15 4°; C2-C5-C7-Cl8 83°; hydrogen bond O6-H···O1 1.93 Å | 0.03
3: O1-C2-C3-Si4 93°; O1-C2-C5-O6 -171°; C2-C5-O6-H15 80°; C2-C5-C7-Cl8 -70° | 0.10
4: O1-C2-C3-Si4 22°; O1-C2-C5-O6 1°; C2-C5-O6-H15 2°; C2-C5-C7-Cl8 -53°; hydrogen bond O6-H···O1 2.00 Å | 0.32
5: O1-C2-C3-Si4 -93°; O1-C2-C5-O6 -178°; C2-C5-O6-H15 83°; C2-C5-C7-Cl8 -70° | 0.86

17
O=C(C[SiH3])[C@@H](O)CCl conformer 1, 0.00 kcal/mol
O 0.072 0.212 1.970
C 0.114 0.170 0.756
C 1.379 -0.029 -0.001
Si 1.731 -1.875 -0.198
C -1.210 0.265 -0.006
O -2.264 -0.039 0.866
C -1.466 1.677 -0.537
Cl -0.461 2.104 -1.947
H 1.319 0.414 -0.994
H 2.206 0.412 0.555
H 2.005 -2.467 1.122
H 0.557 -2.533 -0.801
H 2.899 -2.038 -1.081
H -1.208 -0.438 -0.842
H -1.886 0.018 1.756
H -2.501 1.729 -0.856
H -1.286 2.418 0.237

17
O=C(C[SiH3])[C@@H](O)CCl conformer 2, 0.03 kcal/mol
O -0.413 -0.170 -2.039
C -0.068 -0.097 -0.875
C 0.964 0.869 -0.408
Si 0.183 2.493 0.158
C -0.769 -1.007 0.136
O -1.815 -1.680 -0.505
C 0.164 -2.070 0.721
Cl 1.147 -1.467 2.083
H 1.526 0.471 0.436
H 1.637 1.090 -1.236
H -0.718 2.233 1.296
H 1.262 3.403 0.580
H -0.581 3.089 -0.950
H -1.156 -0.394 0.956
H -1.752 -1.424 -1.438
H -0.454 -2.872 1.110
H 0.844 -2.468 -0.028

17
O=C(C[SiH3])[C@@H](O)CCl conformer 3, 0.10 kcal/mol
O 1.928 0.835 0.185
C 0.747 0.661 0.394
C -0.315 1.576 -0.121
Si -1.014 1.043 -1.790
C 0.316 -0.541 1.250
O -1.072 -0.765 1.265
C 1.104 -1.775 0.863
Cl 0.594 -2.321 -0.766
H -1.151 1.629 0.575
H 0.127 2.562 -0.261
H 0.077 0.847 -2.759
H -1.784 -0.209 -1.657
H -1.918 2.110 -2.259
H 0.596 -0.285 2.276
H -1.304 -1.223 0.450
H 2.163 -1.549 0.810
H 0.906 -2.594 1.545

17
O=C(C[SiH3])[C@@H](O)CCl conformer 4, 0.32 kcal/mol
O 0.030 -1.523 0.890
C 0.062 -0.406 0.418
C -0.994 0.104 -0.517
Si -2.608 -0.852 -0.342
C 1.217 0.514 0.791
O 2.105 -0.135 1.647
C 1.937 1.043 -0.438
Cl 2.433 -0.282 -1.522
H -1.143 1.177 -0.380
H -0.612 -0.026 -1.535
H -2.458 -2.223 -0.851
H -3.021 -0.869 1.072
H -3.633 -0.148 -1.138
H 0.780 1.387 1.298
H 1.764 -1.034 1.751
H 1.304 1.712 -1.013
H 2.839 1.560 -0.128

O=C(C[SiH3])[C@@H](O)CF:

1: O1-C2-C3-Si4 87°; O1-C2-C5-O6 -8°; C2-C5-O6-H15 6°; C2-C5-C7-F8 72°; hydrogen bond O6-H···O1 1.96 Å | 0.00
2: O1-C2-C3-Si4 -74°; O1-C2-C5-O6 -1°; C2-C5-O6-H15 -1°; C2-C5-C7-F8 70°; hydrogen bond O6-H···O1 1.95 Å | 0.01
3: O1-C2-C3-Si4 82°; O1-C2-C5-O6 -4°; C2-C5-O6-H15 6°; C2-C5-C7-F8 -48°; hydrogen bond O6-H···O1 1.98 Å | 0.87
4: O1-C2-C3-Si4 -13°; O1-C2-C5-O6 -7°; C2-C5-O6-H15 5°; C2-C5-C7-F8 72°; hydrogen bond O6-H···O1 1.97 Å | 1.46

17
O=C(C[SiH3])[C@@H](O)CF conformer 1, 0.00 kcal/mol
O 0.118 -1.778 -0.977
C -0.026 -0.684 -0.464
C -1.309 -0.240 0.147
Si -1.419 -0.773 1.955
C 1.178 0.251 -0.413
O 2.324 -0.431 -0.834
C 1.006 1.456 -1.332
F 0.058 2.334 -0.824
H -2.138 -0.708 -0.384
H -1.405 0.844 0.108
H -2.671 -0.244 2.520
H -0.269 -0.226 2.700
H -1.405 -2.243 2.039
H 1.300 0.614 0.613
H 2.010 -1.297 -1.134
H 0.690 1.146 -2.327
H 1.958 1.978 -1.394

17
O=C(C[SiH3])[C@@H](O)CF conformer 2, 0.01 kcal/mol
O 1.127 0.066 -1.770
C 0.268 -0.251 -0.970
C -1.044 0.453 -0.877
Si -0.861 2.145 -0.055
C 0.557 -1.414 -0.026
O 1.829 -1.934 -0.287
C 0.528 -1.016 1.443
F -0.767 -0.721 1.843
H -1.408 0.634 -1.888
H -1.772 -0.135 -0.322
H -0.124 3.043 -0.959
H -0.125 2.018 1.215
H -2.208 2.683 0.203
H -0.217 -2.173 -0.191
H 2.176 -1.403 -1.020
H 1.152 -0.142 1.624
H 0.888 -1.853 2.036

17
O=C(C[SiH3])[C@@H](O)CF conformer 3, 0.87 kcal/mol
O -0.370 0.693 -1.847
C -0.195 0.189 -0.758
C 0.858 -0.840 -0.507
Si 2.537 -0.022 -0.228
C -1.046 0.670 0.416
O -1.863 1.726 0.010
C -1.875 -0.465 0.985
F -2.506 -1.148 -0.039
H 0.939 -1.478 -1.387
H 0.623 -1.457 0.360
H 3.527 -1.069 0.082
H 2.436 0.909 0.913
H 2.932 0.716 -1.437
H -0.365 1.006 1.209
H -1.734 1.803 -0.946
H -2.639 -0.055 1.642
H -1.258 -1.177 1.533

17
O=C(C[SiH3])[C@@H](O)CF conformer 4, 1.46 kcal/mol
O -0.320 -1.133 1.288
C -0.012 -0.173 0.608
C -1.030 0.643 -0.130
Si -2.710 -0.203 -0.192
C 1.460 0.207 0.526
O 2.206 -0.567 1.423
C 2.039 -0.037 -0.864
F 1.554 0.891 -1.774
H -1.115 1.605 0.385
H -0.656 0.884 -1.126
H -3.601 0.633 -1.022
H -3.285 -0.324 1.157
H -2.576 -1.532 -0.812
H 1.559 1.272 0.760
H 1.579 -1.199 1.802
H 3.119 0.069 -0.807
H 1.787 -1.035 -1.221